# Enthalpies of isomers, calculated (gas phase, 298.15 K)

## C6H7NS (±0.4 kcal/mol)

isomer,enthalpy above the lowest of these (kcal/mol)
N#CCC1=C[C@@H](S)C1,0.0
CS[C@@H]1[C@H]2[C@@H](C#N)[C@@H]12,20.5
CSC1=C[C@@H]1CC#N,20.9

## C9H8F3N3 (±0.7 kcal/mol)

isomer,enthalpy above the lowest of these (kcal/mol)
Cn1c(C(F)(F)F)cc2nccc(N)c21,0.0
FC(F)(F)[C@@H]1CCc2nc3c(nc21)CN3,26.2
FC(F)(F)c1ccc(N2CCN=N2)cc1,32.8
[N-]=[N+]=NCCc1ccc(C(F)(F)F)cc1,36.2

## C2H5BO2S (±0.3 kcal/mol)

isomer,enthalpy above the lowest of these (kcal/mol)
CC(=S)B(O)O,0.0
OB(O)/C=C/S,1.3

## C7H7N7O2S (±0.7 kcal/mol)

isomer,enthalpy above the lowest of these (kcal/mol)
NC(=O)c1nnc(SCc2cnnnc2N)o1,0.0
O=C(N[C@@H]1OCCc2nnsc21)n1cnnn1,4.8
O=Cc1n[nH]c(C[C@@H](O)/N=N/c2csnn2)n1,18.2
NN(/C=N/c1ncsn1)c1cnc(/C=N/O)o1,32.0
CN(CC#N)c1noc([C@@H](O)c2nnns2)n1,32.5

## C12H9N7O (±0.3 kcal/mol)

isomer,enthalpy above the lowest of these (kcal/mol)
NC(=O)n1cnc2ncc(/C=N/c3cccnn3)cc21,0.0
NC(=O)n1cnc2ncc(/C=N\c3cccnn3)cc21,3.6

## C8H14OS (±0.2 kcal/mol)

isomer,enthalpy above the lowest of these (kcal/mol)
C1CC[C@@H]2OCC[C@@H]2SC1,0.0
C1CC[C@@H]2OCC[C@H]2SC1,2.0

## C8H14N2O (±0.5 kcal/mol)

isomer,enthalpy above the lowest of these (kcal/mol)
CC(C)(C)c1cc(CO)[nH]n1,0.0
CC(C)(C)c1cc(CN)on1,18.0

## C7H12ClN3O2 (±0.6 kcal/mol)

isomer,enthalpy above the lowest of these (kcal/mol)
O=C(C/C=N\O)N[C@@H]1NCC[C@@H]1Cl,0.0
CCO[C@@H](CO)n1nnc(Cl)c1C,5.2
CC[C@@H](Cl)Oc1nnoc1N(C)C,28.1